Conformers (computed, isolated molecules, atoms numbered as in the SMILES, hydrogens last, ±0.1 kcal/mol):

**CC(C)[C@H]1CC[C@H](c2ccc(C#N)cc2)C1**

conformer	shape	ΔE (kcal/mol)
1	C1-C2-C4-C5 -178°; C6-C7-C8-C9 111°	0.00
2	C1-C2-C4-C5 -177°; C6-C7-C8-C9 -23°	0.43
3	C1-C2-C4-C5 179°; C6-C7-C8-C9 12°	0.69
4	C1-C2-C4-C5 68°; C6-C7-C8-C9 -62°	1.20
5	C1-C2-C4-C5 -60°; C6-C7-C8-C9 -61°	1.21

**CC(C)[C@H]1CC[C@@H](c2ccc(C#N)cc2)C1**

conformer	shape	ΔE (kcal/mol)
1	C1-C2-C4-C5 60°; C6-C7-C8-C9 52°	0.00
2	C1-C2-C4-C5 62°; C6-C7-C8-C9 118°	0.31
3	C1-C2-C4-C5 -57°; C6-C7-C8-C9 -126°	0.53
4	C1-C2-C4-C5 -52°; C6-C7-C8-C9 -124°	0.69
5	C1-C2-C4-C5 -61°; C6-C7-C8-C9 55°	1.20

**CC(C)[C@H]1CC[C@H](c2ccc(C(F)(F)F)cc2)C1**

conformer	shape	ΔE (kcal/mol)
1	C1-C2-C4-C5 59°; C6-C7-C8-C9 -65°; C10-C11-C12-F13 -81°	0.00
2	C1-C2-C4-C5 -180°; C6-C7-C8-C9 117°; C10-C11-C12-F13 45°	0.02
3	C1-C2-C4-C5 -175°; C6-C7-C8-C9 168°; C10-C11-C12-F13 -151°	0.51
4	C1-C2-C4-C5 56°; C6-C7-C8-C9 -169°; C10-C11-C12-F13 29°	0.76
5	C1-C2-C4-C5 177°; C6-C7-C8-C9 -63°; C10-C11-C12-F13 -84°	1.28

**CC(C)[C@H]1CC[C@@H](c2ccc(C(F)(F)F)cc2)C1**

conformer	shape	ΔE (kcal/mol)
1	C1-C2-C4-C5 61°; C6-C7-C8-C9 58°; C10-C11-C12-F13 102°	0.00
2	C1-C2-C4-C5 -176°; C6-C7-C8-C9 -129°; C10-C11-C12-F13 -81°	0.17
3	C1-C2-C4-C5 168°; C6-C7-C8-C9 -120°; C10-C11-C12-F13 -131°	1.09
4	C1-C2-C4-C5 -57°; C6-C7-C8-C9 -129°; C10-C11-C12-F13 28°	1.38
5	C1-C2-C4-C5 -59°; C6-C7-C8-C9 -129°; C10-C11-C12-F13 26°	1.40

**CC(C)[C@H]1CC[C@@H](c2cccs2)C1**

conformer	shape	ΔE (kcal/mol)
1	C1-C2-C4-C5 60°; C6-C7-C8-C9 -125°	0.00
2	C1-C2-C4-C5 -177°; C6-C7-C8-C9 95°	0.05
3	C1-C2-C4-C5 178°; C6-C7-C8-C9 -128°	0.26
4	C1-C2-C4-C5 60°; C6-C7-C8-C9 53°	0.76
5	C1-C2-C4-C5 176°; C6-C7-C8-C9 38°	0.98

**C[C@H]1CC[C@@H](B(O)O)C1**

conformer	shape	ΔE (kcal/mol)
1	C4-C5-B6-O7 -136°; C5-B6-O7-H19 2°; C5-B6-O8-H20 178°	0.00
2	C4-C5-B6-O7 -33°; C5-B6-O7-H19 2°; C5-B6-O8-H20 -2°	1.86
3	C4-C5-B6-O7 45°; C5-B6-O7-H19 177°; C5-B6-O8-H20 -178°	2.77
4	C4-C5-B6-O7 -106°; C5-B6-O7-H19 178°; C5-B6-O8-H20 -178°	2.89
5	C4-C5-B6-O7 136°; C5-B6-O7-H19 177°; C5-B6-O8-H20 -178°	3.73